Enthalpies of isomers, calculated (isolated molecules, 298.15 K, machine-learned potential, ±1.4 kJ/mol)

C6H7NO2:

| isomer | relative enthalpy (kJ/mol) |
| --- | --- |
| OCc1cc(O)ccn1 | 0.0 |
| C#CN1C[C@H](O)CC1=O | 163.5 |
| C=Cc1cc(CO)on1 | 196.6 |

C8H14F3NO2S2:

| isomer | relative enthalpy (kJ/mol) |
| --- | --- |
| CS[C@@H]1CC[C@@](C(F)(F)F)(S(N)(=O)=O)CC1 | 0.0 |
| CS[C@@H]1CC[C@](C(F)(F)F)(S(N)(=O)=O)CC1 | 1.7 |